# Bond lengths and angles of OCC/C=C/Cc1ccncc1, computed (gas phase, atoms numbered as in the SMILES, hydrogens last)

bond	length (Å)
O1-C2	1.416
C2-C3	1.524
C3-C4	1.497
C4=C5	1.334
C5-C6	1.507
C6-C7	1.500
C7:C8	1.392
C8:C9	1.389
C9:N10	1.336
N10:C11	1.335
C11:C12	1.390
C12:C7	1.391
O1-H13	0.961
C2-H14	1.095
C2-H15	1.088
C3-H16	1.091
C3-H17	1.093
C4-H18	1.086
C5-H19	1.086
C6-H20	1.093
C6-H21	1.092
C8-H22	1.082
C9-H23	1.082
C11-H24	1.082
C12-H25	1.082

angle	value (degrees)
O1-C2-C3	112.0
C2-C3-C4	111.0
C3-C4-C5	123.9
C4-C5-C6	126.1
C5-C6-C7	113.9
C6-C7-C8	121.5
C6-C7-C12	121.4
C8-C7-C12	117.1
C7-C8-C9	119.3
C8-C9-N10	123.9
C9-N10-C11	116.5
N10-C11-C12	123.8
C11-C12-C7	119.4